Electron affinities of radicals (calculated, gas phase, 298.15 K, ±2 kJ/mol):

radical: anion; electron affinity (kJ/mol)
- C#CCNS(=O)(=O)[CH]N: C#CCNS(=O)(=O)[CH-]N; 167.0
- CS(=O)(=O)[C]1CCC1: CS(=O)(=O)[C-]1CCC1; 177.5
- [CH2]S(=O)(=O)C1CCC1: [CH2-]S(=O)(=O)C1CCC1; 216.9
- C=CC(C#CC)[N]C=Cc1ccc([N+](=O)[O-])cc1: C=CC(C#CC)[N-]C=Cc1ccc([N+](=O)[O-])cc1; 245.8
- C#CC[N]S(=O)(=O)CN: C#CC[N-]S(=O)(=O)CN; 314.3
- [C]#CCNS(=O)(=O)CN: [C-]#CCNS(=O)(=O)CN; 380.9
- CSc1cc(C([O])=O)no1: CSc1cc(C(=O)[O-])no1; 381.5